**Computed reaction thermochemistry (isolated molecules, 298.15 K, machine-learned potential, ±0.5 kcal/mol)**

reaction: heat of reaction (kcal/mol)
O=C1CCC1 + chlorine (ClCl) = O=C1CCC1Cl + hydrogen chloride (Cl): -27.7
O=C1CCC1 + hydroxylamine (NO) = ON=C1CCC1 + water (O): -7.7